Geometry of C=C[C@]12CCN[C@@](C=O)(S(=O)(=O)N[C@]3(F)CCNS3)C[C@H]1C2, C13H20FN3O3S2 (calculated, isolated molecules, Å, at the energy minimum):

42
C=C[C@]12CCN[C@@](C=O)(S(=O)(=O)N[C@]3(F)CCNS3)C[C@H]1C2 C13H20FN3O3S2
H -4.4169 -0.7664 -0.1071
H -5.2332 -2.6351 1.6123
N -2.0952 -1.0239 -0.9178
S -2.2402 -3.5812 0.0311
H -3.6024 -1.9856 1.8750
C -4.2725 -1.8432 -0.1815
O -0.3973 -0.3314 -2.6419
C 3.9204 1.0952 -0.0445
H 4.7297 1.2380 0.6545
C 0.0003 -0.9376 1.1710
C 0.3491 -0.2484 -0.1467
F -3.2508 -2.5393 -2.2083
C 2.5700 2.9013 1.2216
C -2.9573 -2.1690 -0.8996
H -0.0117 3.0811 -0.5190
S -0.5410 -1.1183 -1.4598
H 2.0943 -1.5297 -0.1645
H -5.0738 -2.2626 -0.7888
N -0.1364 1.0946 -0.0990
C 0.3717 2.1607 -0.9589
H 2.1321 3.2902 -1.4486
H 4.6172 3.2108 1.6322
C 1.8619 -0.4863 -0.3857
C 3.5916 3.4471 1.8803
H 4.2270 0.8514 -1.0520
H 2.2120 1.6258 -1.9551
H 1.5593 3.1852 1.5022
H 2.0863 -0.3401 -1.4408
O -0.3370 -0.3212 2.1497
H 0.1219 -2.0297 1.1757
C 2.6638 0.4504 0.4766
O -0.1759 -2.5012 -1.4441
H -0.0814 2.0691 -1.9453
N -3.6449 -3.8517 0.9701
H -0.2226 1.3674 0.8699
C 1.8958 2.2706 -1.1367
H -2.5397 -0.1733 -1.2360
C 2.6749 1.9203 0.1131
H 3.4243 4.1470 2.6856
H 2.6517 0.2373 1.5384
C -4.2391 -2.5327 1.1802
H -4.2860 -4.4351 0.4424

Rotational constants (GHz): 0.589, 0.144, 0.136